Calculated bond dissociation enthalpies (gas phase, 298.15 K, machine-learned potential, ±0.5 kcal/mol)

**C[Si](C)(C)CC(O)=CBr**

bond,radicals formed,bond dissociation enthalpy (kcal/mol)
C-H,C[Si](C)(C)CC(O)=[C]Br + hydrogen atom ([H]),114.0
C-O,C[Si](C)(C)C[C]=CBr + hydroxyl radical ([OH]),107.6
C-C,[CH2][Si](C)(C)C + O[C]=CBr,104.0
C-H,[CH2][Si](C)(C)CC(O)=CBr + hydrogen atom ([H]),101.4
C-Si,methyl radical ([CH3]) + C[Si](C)CC(O)=CBr,93.8
C-H,C[Si](C)(C)[CH]C(O)=CBr + hydrogen atom ([H]),86.8
C-Br,[CH]=C(O)C[Si](C)(C)C + bromine atom ([Br]),84.6
O-H,C[Si](C)(C)CC([O])=CBr + hydrogen atom ([H]),82.4
C-Si,C[Si](C)C + [CH2]C(O)=CBr,80.3

**C[Si](C)(C)CC(O)=Cc1ccc(F)cc1**

bond,radicals formed,bond dissociation enthalpy (kcal/mol)
C-F,C[Si](C)(C)CC(O)=Cc1cc[c]cc1 + fluorine atom ([F]),126.5
C-C,[CH]=C(O)C[Si](C)(C)C + Fc1cc[c]cc1,119.1
C-H,C[Si](C)(C)CC(O)=Cc1c[c]c(F)cc1 + hydrogen atom ([H]),114.8
C-H,C[Si](C)(C)CC(O)=Cc1[c]cc(F)cc1 + hydrogen atom ([H]),109.1
C-O,C[Si](C)(C)C[C]=Cc1ccc(F)cc1 + hydroxyl radical ([OH]),108.1
C-H,C[Si](C)(C)CC(O)=[C]c1ccc(F)cc1 + hydrogen atom ([H]),105.7
C-C,[CH2][Si](C)(C)C + O[C]=Cc1ccc(F)cc1,101.6
C-H,[CH2][Si](C)(C)CC(O)=Cc1ccc(F)cc1 + hydrogen atom ([H]),101.2
C-Si,methyl radical ([CH3]) + C[Si](C)CC(O)=Cc1ccc(F)cc1,92.7
C-H,C[Si](C)(C)[CH]C(O)=Cc1ccc(F)cc1 + hydrogen atom ([H]),83.9
C-Si,C[Si](C)C + [CH2]C(O)=Cc1ccc(F)cc1,75.9
O-H,C[Si](C)(C)CC([O])=Cc1ccc(F)cc1 + hydrogen atom ([H]),74.4